Reaction thermochemistry, calculated (isolated molecules, 298.15 K, machine-learned potential, ±5 kJ/mol)

reaction: reaction enthalpy (kJ/mol); Gibbs energy of reaction (kJ/mol); log10 K
CN1CSC2(S(=O)(=O)c3cccc4c3CCN4)C(N)CCCOC12 + ClCl (chlorine) = CN1CSC2(S(=O)(=O)c3cccc4c3C(Cl)CN4)C(N)CCCOC12 + Cl (hydrogen chloride): -108.1; -104.3; 18.3
CN1CSC2(S(=O)(=O)c3cccc4c3CCN4)C(N)CCCOC12 + OO (hydrogen peroxide) = CN1CS(=O)C2(S(=O)(=O)c3cccc4c3CCN4)C(N)CCCOC12 + O (water): -183.4; -177.4; 31.1